Enthalpies of isomers, calculated (isolated molecules, 298.15 K)

C6H7N3O3S (±1 kJ/mol):

isomer: ΔH relative to the lowest isomer listed (kJ/mol)
COC(=O)[C@H]1c2onnc2S[C@@H]1N: 0
COC(=O)[C@H]1c2onnc2S[C@H]1N: 2

C8H13N3 (±2 kJ/mol):

NCCNc1cccc(N)c1: 0
CN(C)c1ncccc1CN: 49
CN(C)c1ccncc1CN: 63
CN(C)c1nc(C2CC2)c[nH]1: 105

C7H11NO3 (±2 kJ/mol):

C=C(C)CNC(=O)CC(=O)O: 0
C=CCC(=O)N(C)CC(=O)O: 48
COC(=O)C/N=C/CC(C)=O: 104
C=C(CO/C=C\N)CC(=O)O: 145
O=C(O)CC/C(=N/O)C1CC1: 217

C8H12BrCl (±0.8 kJ/mol):

C=C[C@H](CCl)C[C@H](Br)C=C: 0
C=C[C@H](CCl)C[C@@H](Br)C=C: 3